Conformers, computed (gas phase, atoms numbered as in the SMILES, hydrogens last, machine-learned potential, ±0.1 kcal/mol)

COC(=O)c1nnncc1C(C)C

conformer: shape, energy above the lowest (kcal/mol)
- 1: C1-O2-C3-O4 -3°; O2-C3-C5-N6 -42°; C9-C10-C11-C12 40°, 0.00
- 2: C1-O2-C3-O4 -2°; O2-C3-C5-N6 -48°; C9-C10-C11-C12 -17°, 0.25
- 3: C1-O2-C3-O4 -3°; O2-C3-C5-N6 -63°; C9-C10-C11-C12 134°, 1.18

COC(=O)c1nnncc1C(F)(F)F

- 1: C1-O2-C3-O4 -2°; O2-C3-C5-N6 -55°; C9-C10-C11-F12 -101°, 0.00
- 2: C1-O2-C3-O4 -2°; O2-C3-C5-N6 121°; C9-C10-C11-F12 23°, 0.35
- 3: C1-O2-C3-O4 175°; O2-C3-C5-N6 -64°; C9-C10-C11-F12 -98°, 6.07

COC(=O)c1nnncc1/C(O)=C/C=C/c1ccc2cn[nH]c2c1

- 1: C1-O2-C3-O4 -2°; O2-C3-C5-N6 -34°; C9-C10-C11-O12 -139°; C10-C11-O12-H29 -26°; C11-C13-C14-C15 -178°; hydrogen bond O12-H···O4 1.71 Å, 0.00
- 2: C1-O2-C3-O4 2°; O2-C3-C5-N6 39°; C9-C10-C11-O12 140°; C10-C11-O12-H29 21°; C11-C13-C14-C15 179°; hydrogen bond O12-H···O4 1.72 Å, 0.01
- 3: C1-O2-C3-O4 -1°; O2-C3-C5-N6 -35°; C9-C10-C11-O12 -140°; C10-C11-O12-H29 -24°; C11-C13-C14-C15 179°; hydrogen bond O12-H···O4 1.70 Å, 0.01
- 4: C1-O2-C3-O4 -2°; O2-C3-C5-N6 -36°; C9-C10-C11-O12 -140°; C10-C11-O12-H29 -23°; C11-C13-C14-C15 -180°; hydrogen bond O12-H···O4 1.71 Å, 0.49

COC(=O)c1nnncc1/C(O)=C/C=C\c1ccc2cn[nH]c2c1

- 1: C1-O2-C3-O4 1°; O2-C3-C5-N6 -64°; C9-C10-C11-O12 137°; C10-C11-O12-H29 164°; C11-C13-C14-C15 37°; hydrogen bond N22-H···O4 2.17 Å, 0.00
- 2: C1-O2-C3-O4 -1°; O2-C3-C5-N6 -37°; C9-C10-C11-O12 -139°; C10-C11-O12-H29 -24°; C11-C13-C14-C15 176°; hydrogen bond O12-H···O4 1.72 Å, 3.16
- 3: C1-O2-C3-O4 1°; O2-C3-C5-N6 38°; C9-C10-C11-O12 139°; C10-C11-O12-H29 25°; C11-C13-C14-C15 -177°; hydrogen bond O12-H···O4 1.72 Å, 3.20
- 4: C1-O2-C3-O4 -1°; O2-C3-C5-N6 -71°; C9-C10-C11-O12 -42°; C10-C11-O12-H29 -178°; C11-C13-C14-C15 -50°, 3.32
- 5: C1-O2-C3-O4 1°; O2-C3-C5-N6 110°; C9-C10-C11-O12 -41°; C10-C11-O12-H29 175°; C11-C13-C14-C15 -172°, 3.70